Computed enthalpies of homolysis (isolated molecules, 298.15 K, from a machine-learned potential, ±2 kJ/mol):

N#CC(O)(CCO)Cc1cccs1

bond: radicals formed; enthalpy of homolysis (kJ/mol)
- C-H: N#CC(O)(CCO)Cc1cc[c]s1 + hydrogen atom ([H]); 493
- C-H: N#CC(O)(CCO)Cc1[c]ccs1 + hydrogen atom ([H]); 486
- C-H: N#CC(O)(CCO)Cc1c[c]cs1 + hydrogen atom ([H]); 483
- C-C: [C]#N + OCC[C](O)Cc1cccs1; 475
- C-C: [CH2]C(O)(C#N)CCO + [c]1cccs1; 464
- O-H: N#CC([O])(CCO)Cc1cccs1 + hydrogen atom ([H]); 461
- O-H: N#CC(O)(CC[O])Cc1cccs1 + hydrogen atom ([H]); 446
- C-H: N#CC(O)([CH]CO)Cc1cccs1 + hydrogen atom ([H]); 426
- C-O: [CH2]CC(O)(C#N)Cc1cccs1 + hydroxyl radical ([OH]); 403
- C-H: N#CC(O)(C[CH]O)Cc1cccs1 + hydrogen atom ([H]); 400
- C-C: [CH2]C(O)(C#N)Cc1cccs1 + [CH2]O; 384
- C-O: N#C[C](CCO)Cc1cccs1 + hydroxyl radical ([OH]); 373
- C-H: N#CC(O)([CH]c1cccs1)CCO + hydrogen atom ([H]); 371
- C-C: N#C[C](O)Cc1cccs1 + [CH2]CO; 344
- C-C: N#C[C](O)CCO + [CH2]c1cccs1; 268

O=P(O)(O)OC=CCO

- O-P: O=[P](O)OC=CCO + hydroxyl radical ([OH]); 523
- O-H: [O]P(=O)(O)OC=CCO + hydrogen atom ([H]); 484
- C-H: O=P(O)(O)O[C]=CCO + hydrogen atom ([H]); 463
- C-H: O=P(O)(O)OC=[C]CO + hydrogen atom ([H]); 458
- C-O: [O]P(=O)(O)O + [CH]=CCO; 449
- O-H: [O]CC=COP(=O)(O)O + hydrogen atom ([H]); 447
- C-C: [CH]=COP(=O)(O)O + [CH2]O; 433
- O-P: O=[P](O)O + [O]C=CCO; 379
- C-H: O=P(O)(O)OC=C[CH]O + hydrogen atom ([H]); 351
- C-O: [CH2]C=COP(=O)(O)O + hydroxyl radical ([OH]); 344

N#CCC(N)Cc1ccccc1

- C-C: [C]#N + [CH2]C(N)Cc1ccccc1; 514
- C-H: N#CCC(N)Cc1cc[c]cc1 + hydrogen atom ([H]); 473
- C-H: N#CCC(N)Cc1c[c]ccc1 + hydrogen atom ([H]); 471
- C-H: N#CCC(N)Cc1[c]cccc1 + hydrogen atom ([H]); 471
- C-C: [CH2]C(N)CC#N + phenyl radical ([c]1ccccc1); 437
- N-H: N#CCC([NH])Cc1ccccc1 + hydrogen atom ([H]); 426
- C-H: N#C[CH]C(N)Cc1ccccc1 + hydrogen atom ([H]); 393
- C-H: N#CC[C](N)Cc1ccccc1 + hydrogen atom ([H]); 384
- C-H: N#CCC(N)[CH]c1ccccc1 + hydrogen atom ([H]); 377
- C-N: N#CC[CH]Cc1ccccc1 + amino radical ([NH2]); 370
- C-C: [CH2]C#N + N[CH]Cc1ccccc1; 326
- C-C: N#CC[CH]N + benzyl radical ([CH2]c1ccccc1); 303

COC(=O)C1CCC(C2CC2)C1

- C-H: COC(=O)C1CCC(C2[CH]C2)C1 + hydrogen atom ([H]); 455
- C-H: COC(=O)C1CCC([C]2CC2)C1 + hydrogen atom ([H]); 446
- C-O: methoxy radical (C[O]) + O=[C]C1CCC(C2CC2)C1; 419
- C-H: [CH2]OC(=O)C1CCC(C2CC2)C1 + hydrogen atom ([H]); 416
- C-H: COC(=O)C1C[CH]C(C2CC2)C1 + hydrogen atom ([H]); 408
- C-H: COC(=O)C1[CH]C(C2CC2)CC1 + hydrogen atom ([H]); 406
- C-H: COC(=O)C1[CH]CC(C2CC2)C1 + hydrogen atom ([H]); 404
- C-C: COC(=O)C1C[CH]CC1 + [CH]1CC1; 401
- C-H: COC(=O)C1CC[C](C2CC2)C1 + hydrogen atom ([H]); 392
- C-C: CO[C]=O + [CH]1CCC(C2CC2)C1; 381
- C-H: COC(=O)[C]1CCC(C2CC2)C1 + hydrogen atom ([H]); 371
- C-O: methyl radical ([CH3]) + [O]C(=O)C1CCC(C2CC2)C1; 364

Nc1ccc(COC=O)cc1

- C-H: Nc1c[c]c(COC=O)cc1 + hydrogen atom ([H]); 474
- C-H: Nc1[c]cc(COC=O)cc1 + hydrogen atom ([H]); 474
- C-N: amino radical ([NH2]) + O=COCc1cc[c]cc1; 438
- C-C: Nc1cc[c]cc1 + [CH2]OC=O; 433
- C-O: Nc1ccc(C[O])cc1 + formyl radical ([CH]=O); 420
- C-H: Nc1ccc(CO[C]=O)cc1 + hydrogen atom ([H]); 411
- N-H: [NH]c1ccc(COC=O)cc1 + hydrogen atom ([H]); 382
- C-H: Nc1ccc([CH]OC=O)cc1 + hydrogen atom ([H]); 362
- C-O: [CH2]c1ccc(N)cc1 + [O]C=O; 329

CSc1cnns1

- C-H: CSc1[c]nns1 + hydrogen atom ([H]); 487
- C-H: [CH2]Sc1cnns1 + hydrogen atom ([H]); 398
- C-S: C[S] + [c]1cnns1; 383
- C-S: methyl radical ([CH3]) + [S]c1cnns1; 283

CSCC(=O)OCF

- C-F: [CH2]OC(=O)CSC + fluorine atom ([F]); 481
- C-H: CSCC(=O)O[CH]F + hydrogen atom ([H]); 426
- C-H: [CH2]SCC(=O)OCF + hydrogen atom ([H]); 397
- C-O: CSC[C]=O + [O]CF; 393
- C-O: CSCC([O])=O + [CH2]F; 381
- C-H: CS[CH]C(=O)OCF + hydrogen atom ([H]); 356
- C-C: [CH2]SC + O=[C]OCF; 355
- C-S: methyl radical ([CH3]) + O=C(C[S])OCF; 315
- C-S: C[S] + [CH2]C(=O)OCF; 285

CN(C=Cc1ccc(C(F)(F)F)cc1)CF

- C-C: [CH]=CN(C)CF + FC(F)(F)c1cc[c]cc1; 496
- C-F: CN(C=Cc1ccc([C](F)F)cc1)CF + fluorine atom ([F]); 493
- C-H: CN(C=Cc1c[c]c(C(F)(F)F)cc1)CF + hydrogen atom ([H]); 477
- C-H: CN(C=Cc1[c]cc(C(F)(F)F)cc1)CF + hydrogen atom ([H]); 474
- C-C: CN(C=Cc1cc[c]cc1)CF + F[C](F)F; 467
- C-F: [CH2]N(C)C=Cc1ccc(C(F)(F)F)cc1 + fluorine atom ([F]); 451
- C-H: CN([C]=Cc1ccc(C(F)(F)F)cc1)CF + hydrogen atom ([H]); 450
- C-H: CN(C=[C]c1ccc(C(F)(F)F)cc1)CF + hydrogen atom ([H]); 442
- C-N: C[N]CF + [CH]=Cc1ccc(C(F)(F)F)cc1; 417
- C-H: CN([CH]F)C=Cc1ccc(C(F)(F)F)cc1 + hydrogen atom ([H]); 407
- C-H: [CH2]N(C=Cc1ccc(C(F)(F)F)cc1)CF + hydrogen atom ([H]); 396
- C-N: C[N]C=Cc1ccc(C(F)(F)F)cc1 + [CH2]F; 305
- C-N: methyl radical ([CH3]) + FC[N]C=Cc1ccc(C(F)(F)F)cc1; 277